Bonds broken and formed (computed, gas phase, 298.15 K, bond dissociation enthalpies in kJ/mol, machine-learned potential, ±2 kJ/mol):

C#CCC#CC + hydrogen peroxide, OO → water, O + CC#CCC#CO; broken H-C in C#CCC#CC 558, O-O in hydrogen peroxide, OO 210; formed H-O in water, O 496, C-O in CC#CCC#CO 506; ΔH 768 - 1002 = -234 kJ/mol

CC(=N)c1ccncc1 + chlorine, ClCl → hydrogen chloride, Cl + CC(=N)c1ccncc1Cl; broken H-C in CC(=N)c1ccncc1 469, Cl-Cl in chlorine, ClCl 242; formed H-Cl in hydrogen chloride, Cl 431, C-Cl in CC(=N)c1ccncc1Cl 388; ΔH 711 - 819 = -108 kJ/mol

CC(=O)CCP(C)(C)=O + chloromethane, CCl → CCCP(C)(C)=O + acetyl chloride, CC(=O)Cl; broken C-C in CC(=O)CCP(C)(C)=O 354, C-Cl in chloromethane, CCl 350; formed C-C in CCCP(C)(C)=O 371, C-Cl in acetyl chloride, CC(=O)Cl 352; ΔH 704 - 723 = -19 kJ/mol